## Computed proton affinities (gas phase, 298.15 K, ±0.02 eV)

### O=C1OCC1Br

ion formed	atom	proton affinity (eV)
[OH+]=C1OCC1Br	O	7.976

### COP(=O)(CC=CCSC)OC

ion formed	atom	proton affinity (eV)
COP(=[OH+])(CC=CCSC)OC	O	9.754